**Bond dissociation enthalpy by substituent, calculated (gas phase, 298.15 K, ±0.6 kcal/mol)**

{"substituent": "ethyl", "molecule": "CCc1cccc(NC(=O)CN(C)C)c1", "product": "CCc1cc[c]c(NC(=O)CN(C)C)c1 + [H]", "bond_dissociation_enthalpy_kcal_per_mol": 113.4}
{"substituent": "hydroxymethyl", "molecule": "CN(C)CC(=O)Nc1cccc(CO)c1", "product": "CN(C)CC(=O)Nc1[c]ccc(CO)c1 + [H]", "bond_dissociation_enthalpy_kcal_per_mol": 113.5}
{"substituent": "methyl", "molecule": "Cc1cccc(NC(=O)CN(C)C)c1", "product": "Cc1cc[c]c(NC(=O)CN(C)C)c1 + [H]", "bond_dissociation_enthalpy_kcal_per_mol": 113.5}
{"substituent": "carboxy", "molecule": "CN(C)CC(=O)Nc1cccc(C(=O)O)c1", "product": "CN(C)CC(=O)Nc1[c]ccc(C(=O)O)c1 + [H]", "bond_dissociation_enthalpy_kcal_per_mol": 113.7}
{"substituent": "mercapto", "molecule": "CN(C)CC(=O)Nc1cccc(S)c1", "product": "CN(C)CC(=O)Nc1[c]ccc(S)c1 + [H]", "bond_dissociation_enthalpy_kcal_per_mol": 113.9}
{"substituent": "acetamido", "molecule": "CC(=O)Nc1cccc(NC(=O)CN(C)C)c1", "product": "CC(=O)Nc1cc[c]c(NC(=O)CN(C)C)c1 + [H]", "bond_dissociation_enthalpy_kcal_per_mol": 113.9}
{"substituent": "hydroxy", "molecule": "CN(C)CC(=O)Nc1cccc(O)c1", "product": "CN(C)CC(=O)Nc1[c]ccc(O)c1 + [H]", "bond_dissociation_enthalpy_kcal_per_mol": 114.3}
{"substituent": "dimethylamino", "molecule": "CN(C)CC(=O)Nc1cccc(N(C)C)c1", "product": "CN(C)CC(=O)Nc1[c]ccc(N(C)C)c1 + [H]", "bond_dissociation_enthalpy_kcal_per_mol": 114.4}